**Isomers, computed (gas phase, 298.15 K)**

**C4H5NO5S (±2 kJ/mol)**

{"isomer": "CS(=O)(=O)C(=O)C(=O)C(N)=O", "enthalpy_above_the_lowest_of_these_kj_per_mol": 0}
{"isomer": "C[S@@](=O)C(=O)CC(=O)[N+](=O)[O-]", "enthalpy_above_the_lowest_of_these_kj_per_mol": 291}
{"isomer": "O=C(O)CSC(=O)C[N+](=O)[O-]", "enthalpy_above_the_lowest_of_these_kj_per_mol": 135}

**C17H20 (±1.1 kJ/mol)**

{"isomer": "Cc1ccc(/C=C/C=C/C=C/C2CCC2)cc1", "enthalpy_above_the_lowest_of_these_kj_per_mol": 0}
{"isomer": "Cc1ccc(/C=C/C=C/C=C\\C2CCC2)cc1", "enthalpy_above_the_lowest_of_these_kj_per_mol": 5}
{"isomer": "Cc1ccc(/C=C/C=C\\C=C/C2CCC2)cc1", "enthalpy_above_the_lowest_of_these_kj_per_mol": 12}
{"isomer": "Cc1ccc(/C=C/C=C\\C=C\\C2CCC2)cc1", "enthalpy_above_the_lowest_of_these_kj_per_mol": 6}

**C10H13BrO (±2 kJ/mol)**

{"isomer": "O[C@@H](CBr)CCc1ccccc1", "enthalpy_above_the_lowest_of_these_kj_per_mol": 0}
{"isomer": "COc1ccc(CCCBr)cc1", "enthalpy_above_the_lowest_of_these_kj_per_mol": 40}

**C3H8F2OSi (±1.4 kJ/mol)**

{"isomer": "O[C@@H](C[SiH3])C(F)F", "enthalpy_above_the_lowest_of_these_kj_per_mol": 121}
{"isomer": "FCCO[SiH2]CF", "enthalpy_above_the_lowest_of_these_kj_per_mol": 76}
{"isomer": "C[SiH2]OCC(F)F", "enthalpy_above_the_lowest_of_these_kj_per_mol": 0}

**C7H11NO2Si (±0.9 kJ/mol)**

{"isomer": "C=CC[C@@H]1C(=O)NC(=O)[C@@H]1[SiH3]", "enthalpy_above_the_lowest_of_these_kj_per_mol": 8}
{"isomer": "C=CC[C@@H]1C(=O)NC(=O)[C@H]1[SiH3]", "enthalpy_above_the_lowest_of_these_kj_per_mol": 0}

**C5H12N2O2 (±0.8 kJ/mol)**

{"isomer": "CCO[C@@H]1C[C@H](NO)N1", "enthalpy_above_the_lowest_of_these_kj_per_mol": 0}
{"isomer": "CCO[C@@H]1C[C@@H](NO)N1", "enthalpy_above_the_lowest_of_these_kj_per_mol": 3}